Isomers (calculated, isolated molecules, 298.15 K, ±0.9 kcal/mol):

C12H19ClN4Si:

isomer: enthalpy above the lowest of these (kcal/mol)
CN(C)C[Si](C)(C)Nc1ccc2[nH]c(Cl)nc2c1: 0.0
CC[Si](C)(C)c1nc2c(N(C)C)[nH]nc2cc1Cl: 33.2
C[Si](C)(C)[C@]1(C#Cc2nn[nH]n2)CC[C@@H](Cl)CC1: 62.4

C17H23BN2O2:

OB(O)N1CCC(CCCc2cc3ccccc3cn2)CC1: 0.0
OB(O)[C@]12CCCC[C@]1(NC#Cc1ccncc1)CCCC2: 62.2